**Calculated enthalpies of isomers (gas phase, 298.15 K)**

C5H5ClO4 (±0.2 kcal/mol)

isomer: ΔH relative to the lowest isomer listed (kcal/mol)
- O=C(O)[C@H]1C(=O)OC[C@@H]1Cl: 0.0
- O=C(O)[C@H]1C(=O)OC[C@H]1Cl: 0.4

C9H11NO (±0.5 kcal/mol)

- CCc1ccc(C(N)=O)cc1: 0.0
- CCc1cccc(C(N)=O)c1: 0.1
- CC(=O)Nc1ccc(C)cc1: 3.3
- CC(=O)c1cccc(CN)c1: 17.4
- CC(=O)c1ccc(CN)cc1: 17.4
- CN(C)c1ccc(C=O)cc1: 29.7
- CN(C)c1cccc(C=O)c1: 31.0
- CN(C)c1ccccc1C=O: 33.9

C5H8BrN (±0.3 kcal/mol)

- N/C=C\[C@H]1C[C@@H]1Br: 0.0
- N[C@H]1C[C@@H]1/C=C\Br: 3.5
- NC[C@H]1C=C(Br)C1: 4.9
- C=CC[N@]1C[C@H]1Br: 15.7
- C=CC[C@H]1C[N@]1Br: 27.2
- CN(C)[C@H]1C=C1Br: 40.1

C11H21B2BrN2O6 (±0.3 kcal/mol)

- OB(O)CN1[C@H]2OCN[C@@]2(B(O)O)C[C@H]2CCC[C@]21[C@H](O)Br: 0.0
- OB(O)CN1[C@H]2OCN[C@]2(B(O)O)C[C@@H]2CCC[C@@]21[C@H](O)Br: 6.2
- OB(O)CN1[C@H]2OCN[C@]2(B(O)O)C[C@@H]2CCC[C@@]21[C@@H](O)Br: 7.1
- OB(O)CN1[C@H]2OCN[C@@]2(B(O)O)C[C@@H]2CCC[C@]21[C@@H](O)Br: 10.8

C10H13N3S (±0.6 kcal/mol)

- CNc1sc2nnccc2c1C(C)C: 0.0
- CSc1cnnnc1/C=C/C1CCC1: 51.4

C6H10O2S3 (±0.2 kcal/mol)

- CO[C@H]1OCS[C@@H]2SCS[C@H]12: 0.0
- CO[C@H]1OCS[C@H]2SCS[C@@H]12: 0.4
- CO[C@H]1OCS[C@@H]2SCS[C@@H]12: 0.9
- CO[C@H]1OCS[C@H]2SCS[C@H]12: 1.8

C9H10BF3O2 (±0.7 kcal/mol)

- Cc1cc(C)c(C(F)(F)F)cc1B(O)O: 0.0
- COc1ccc(BCOC(F)(F)F)cc1: 98.7

C7H10O3 (±0.2 kcal/mol)

- O=C1OC[C@H](C2CC2)[C@H]1O: 0.0
- O=C1OC[C@H](C2CC2)[C@@H]1O: 1.0